**Vibrations, calculated (gas phase, harmonic)**

FC(F)(F)O[C@]1(O[C@H](Cl)c2nnno2)CS1, C5H3ClF3N3O3S:

Harmonic vibrations (cm^-1): 11, 26, 42, 67, 91, 126, 138, 159, 205, 239, 266, 334, 347, 383, 391, 487, 496, 537, 575, 638, 653, 664, 685, 719, 738, 764, 796, 843, 918, 923, 931, 966, 1007, 1041, 1074, 1077, 1096, 1159, 1230, 1266, 1286, 1298, 1329, 1365, 1412, 1438, 1473, 1609, 3146, 3153, 3253
Zero-point energy: 64.1 kcal/mol
Entropy at 298.15 K (vibrations below 60 cm^-1 counted as 60): 509.1 J/(mol K)
Rotational constants (GHz): 0.628, 0.311, 0.259

C#Cc1nc(OC)n(/C(F)=C\C#Cc2cncnn2)n1, C12H7FN6O:

Harmonic vibrations (cm^-1): 17, 26, 45, 58, 83, 111, 115, 121, 141, 148, 156, 174, 256, 262, 287, 311, 362, 379, 399, 448, 455, 506, 514, 546, 554, 556, 630, 644, 646, 651, 678, 703, 715, 755, 777, 807, 834, 836, 933, 999, 1016, 1023, 1032, 1065, 1084, 1146, 1160, 1193, 1196, 1210, 1227, 1258, 1333, 1352, 1400, 1417, 1441, 1460, 1470, 1500, 1506, 1531, 1534, 1604, 1631, 1726, 2191, 2289, 3069, 3163, 3188, 3188, 3209, 3215, 3463
Zero-point energy: 113.1 kcal/mol
Entropy at 298.15 K (vibrations below 60 cm^-1 counted as 60): 572.6 J/(mol K)
Rotational constants (GHz): 0.520, 0.205, 0.175

CC(=O)CNc1cccc(CN)c1, C10H14N2O:

Harmonic vibrations (cm^-1): 32, 48, 51, 87, 96, 136, 148, 205, 236, 252, 306, 327, 366, 451, 470, 489, 526, 544, 605, 632, 649, 712, 756, 798, 849, 866, 880, 886, 888, 913, 969, 983, 1002, 1016, 1091, 1096, 1103, 1153, 1169, 1185, 1205, 1224, 1252, 1293, 1337, 1360, 1369, 1378, 1392, 1405, 1470, 1475, 1487, 1494, 1498, 1515, 1551, 1641, 1657, 1666, 1782, 2956, 3023, 3046, 3051, 3099, 3117, 3168, 3171, 3172, 3177, 3197, 3490, 3572, 3578
Zero-point energy: 143.3 kcal/mol
Entropy at 298.15 K (vibrations below 60 cm^-1 counted as 60): 486.6 J/(mol K)
Rotational constants (GHz): 1.462, 0.373, 0.308

CSC[C@H](O)CC(C)C, C7H16OS:

Harmonic vibrations (cm^-1): 40, 62, 71, 114, 136, 177, 223, 232, 249, 279, 308, 347, 407, 430, 476, 481, 555, 718, 770, 838, 846, 861, 932, 956, 973, 976, 980, 1025, 1052, 1117, 1133, 1180, 1204, 1219, 1259, 1264, 1315, 1328, 1360, 1376, 1382, 1396, 1408, 1420, 1439, 1459, 1474, 1478, 1492, 1495, 1501, 1511, 1519, 2995, 3010, 3023, 3025, 3043, 3047, 3052, 3066, 3094, 3102, 3107, 3109, 3116, 3135, 3148, 3747
Zero-point energy: 140.2 kcal/mol
Entropy at 298.15 K (vibrations below 60 cm^-1 counted as 60): 453.0 J/(mol K)
Rotational constants (GHz): 3.027, 0.561, 0.539

O=C(N[C@H]1CCCCCO1)[C@@H]1Cc2snnc21, C11H15N3O2S:

Harmonic vibrations (cm^-1): 20, 30, 49, 60, 77, 108, 152, 185, 214, 246, 282, 298, 319, 375, 379, 428, 450, 478, 488, 507, 515, 549, 565, 626, 656, 705, 710, 758, 782, 814, 833, 873, 885, 891, 921, 961, 987, 1010, 1026, 1046, 1066, 1084, 1107, 1125, 1136, 1151, 1174, 1179, 1208, 1225, 1232, 1241, 1248, 1260, 1279, 1299, 1314, 1329, 1348, 1375, 1391, 1397, 1400, 1410, 1416, 1445, 1473, 1481, 1486, 1500, 1505, 1506, 1516, 1556, 1749, 3012, 3022, 3027, 3030, 3045, 3056, 3071, 3076, 3079, 3090, 3094, 3098, 3103, 3162, 3610
Zero-point energy: 163.6 kcal/mol
Entropy at 298.15 K (vibrations below 60 cm^-1 counted as 60): 526.2 J/(mol K)
Rotational constants (GHz): 1.047, 0.195, 0.175

COC(=O)[C@H]1CCC=C1[S@](C)=O, C8H12O3S:

Harmonic vibrations (cm^-1): 26, 53, 85, 112, 152, 158, 171, 206, 233, 257, 281, 307, 336, 372, 407, 500, 530, 630, 691, 746, 773, 821, 858, 875, 900, 938, 956, 977, 980, 1026, 1048, 1067, 1087, 1121, 1173, 1185, 1219, 1234, 1257, 1284, 1313, 1321, 1332, 1344, 1356, 1464, 1473, 1478, 1484, 1496, 1502, 1508, 1659, 1785, 3041, 3049, 3066, 3069, 3094, 3096, 3126, 3148, 3152, 3156, 3182, 3216
Zero-point energy: 121.4 kcal/mol
Entropy at 298.15 K (vibrations below 60 cm^-1 counted as 60): 470.0 J/(mol K)
Rotational constants (GHz): 1.136, 0.684, 0.524